## Tautomers (calculated, gas phase, 298.15 K, ±3 kJ/mol)

tautomer A	tautomer B	ΔH (A to B) (kJ/mol)	ΔG (A to B) (kJ/mol)
OC(O)=C1CCC2CSCOC12	O=C(O)C1CCC2CSCOC21	-89.7	-90.7
OC(O)=C1CCCC2CCc3ccccc3C12	O=C(O)C1CCCC2CCc3ccccc3C21	-101.6	-101.2
OC(O)=C1CCCC2CSCCC2N1	O=C(O)C1CCCC2CSCCC2N1	-99.4	-98.9
OC(O)=C1CCCCC(CC=C2N=CC=CN2)C1	O=C(O)C1CCCCC(CCc2ncccn2)C1	-185.8	-183.3
O=C(O)C1CCCCC(CC=C2N=CC=CN2)C1	O=C(O)C1CCCCC(CCc2ncccn2)C1	-92.8	-91.9
OC(O)=C1CCCCC(CCc2ncccn2)C1	O=C(O)C1CCCCC(CCc2ncccn2)C1	-82.1	-86.5